# Computed geometry (gas phase, Å, at the energy minimum)

## CCOc1ccc2nnccc2c1Sc1ncncn1, C13H11N5OS

31
C13H11N5OS
C -3.694 -0.271 1.317
C -2.910 -0.551 0.061
O -1.538 -0.637 0.444
C -0.610 -0.848 -0.504
C -0.938 -1.044 -1.872
C 0.046 -1.252 -2.797
C 1.405 -1.262 -2.407
N 2.327 -1.467 -3.389
N 3.594 -1.471 -3.101
C 3.984 -1.262 -1.814
C 3.122 -1.054 -0.770
C 1.744 -1.055 -1.049
C 0.714 -0.858 -0.094
S 1.108 -0.677 1.611
C 0.722 1.007 1.892
N 0.875 1.382 3.167
C 0.586 2.656 3.397
N 0.173 3.546 2.492
C 0.069 3.047 1.262
N 0.326 1.793 0.893
H -4.755 -0.202 1.084
H -3.547 -1.069 2.042
H -3.373 0.667 1.764
H -3.033 0.252 -0.669
H -3.223 -1.493 -0.396
H -1.970 -1.032 -2.184
H -0.182 -1.408 -3.841
H 5.054 -1.272 -1.669
H 3.487 -0.891 0.233
H 0.695 3.004 4.415
H -0.254 3.724 0.482

Rotational constants (GHz): 0.476, 0.248, 0.189

## C=Cc1nc(C)cc(OC(C)=O)n1, C9H10N2O2

23
C9H10N2O2
C 2.881 0.056 2.646
C 2.403 -0.963 1.930
C 1.347 -0.820 0.919
N 1.002 -1.927 0.263
C 0.047 -1.810 -0.671
C -0.333 -3.059 -1.398
C -0.557 -0.592 -0.943
C -0.115 0.486 -0.186
O -0.565 1.771 -0.397
C -1.903 2.009 -0.559
C -2.124 3.469 -0.801
O -2.748 1.163 -0.495
N 0.818 0.401 0.731
H 3.661 -0.099 3.376
H 2.495 1.055 2.506
H 2.777 -1.970 2.054
H -0.719 -3.791 -0.690
H 0.548 -3.493 -1.868
H -1.088 -2.866 -2.156
H -1.331 -0.491 -1.685
H -1.584 3.776 -1.694
H -3.185 3.656 -0.919
H -1.729 4.039 0.036

Rotational constants (GHz): 1.166, 0.559, 0.393

## C(=N/c1cnn[nH]1)/N1CSC[C@@H]2CCCC[C@H]21, C11H17N5S

34
C11H17N5S
C -1.169 0.384 -1.135
N -1.687 1.042 -2.106
C -0.958 1.863 -2.942
C 0.342 1.965 -3.403
N 0.387 2.905 -4.384
N -0.806 3.402 -4.557
N -1.618 2.771 -3.700
N 0.100 0.460 -0.597
C 0.624 1.772 -0.271
S -0.135 2.458 1.226
C 0.324 1.089 2.312
C -0.110 -0.279 1.793
C 0.337 -1.360 2.778
C 0.024 -2.766 2.284
C 0.657 -3.006 0.919
C 0.164 -1.969 -0.084
C 0.473 -0.557 0.401
H -1.819 -0.355 -0.681
H 1.217 1.419 -3.102
H -2.600 2.979 -3.674
H 0.440 2.484 -1.068
H 1.700 1.684 -0.123
H 1.408 1.101 2.455
H -0.139 1.294 3.277
H -1.203 -0.293 1.714
H -0.132 -1.177 3.747
H 1.418 -1.269 2.931
H -1.060 -2.894 2.207
H 0.379 -3.503 3.005
H 1.745 -2.943 1.008
H 0.424 -4.007 0.557
H -0.912 -2.102 -0.210
H 0.623 -2.114 -1.063
H 1.564 -0.477 0.486

Rotational constants (GHz): 0.895, 0.243, 0.210